Enthalpies of homolysis, computed (isolated molecules, 298.15 K, ±1.9 kJ/mol):

**C#CCN=CCN**

bond	radicals formed	enthalpy of homolysis (kJ/mol)
C-H	[C]#CCN=CCN + hydrogen atom, [H]	558.2
C-C	[C]#C + [CH2]N=CCN	466.2
N-H	C#CCN=CC[NH] + hydrogen atom, [H]	420.1
C-H	C#CCN=[C]CN + hydrogen atom, [H]	406.9
C-C	[CH]=NCC#C + [CH2]N	352.2
C-H	C#C[CH]N=CCN + hydrogen atom, [H]	335.3
C-H	C#CCN=C[CH]N + hydrogen atom, [H]	315.8
C-N	C#CCN=C[CH2] + amino radical, [NH2]	315.8
C-N	C#C[CH2] + [N]=CCN	258.9

**C#CCN=CCOC**

bond	radicals formed	enthalpy of homolysis (kJ/mol)
C-H	[C]#CCN=CCOC + hydrogen atom, [H]	558.3
C-C	[C]#C + [CH2]N=CCOC	462.9
C-H	C#CCN=[C]COC + hydrogen atom, [H]	407.3
C-H	C#CCN=CCO[CH2] + hydrogen atom, [H]	403.9
C-C	[CH]=NCC#C + [CH2]OC	360.1
C-O	C#CCN=CC[O] + methyl radical, [CH3]	350.4
C-H	C#CCN=C[CH]OC + hydrogen atom, [H]	344.3
C-H	C#C[CH]N=CCOC + hydrogen atom, [H]	334.2
C-O	C#CCN=C[CH2] + methoxy radical, C[O]	306.5
C-N	C#C[CH2] + COCC=[N]	256.6

**C(=NCC1CC1)c1cccs1**

bond	radicals formed	enthalpy of homolysis (kJ/mol)
C-H	[c]1ccc(C=NCC2CC2)s1 + hydrogen atom, [H]	490.7
C-H	[c]1ccsc1C=NCC1CC1 + hydrogen atom, [H]	484.0
C-H	[c]1csc(C=NCC2CC2)c1 + hydrogen atom, [H]	483.4
C-C	[CH]=NCC1CC1 + [c]1cccs1	467.1
C-H	[CH]1CC1CN=Cc1cccs1 + hydrogen atom, [H]	455.3
C-H	C(=NC[C]1CC1)c1cccs1 + hydrogen atom, [H]	448.3
C-H	[C](=NCC1CC1)c1cccs1 + hydrogen atom, [H]	406.7
C-C	[CH2]N=Cc1cccs1 + [CH]1CC1	341.1
C-H	[CH](N=Cc1cccs1)C1CC1 + hydrogen atom, [H]	324.4
C-N	[N]=Cc1cccs1 + [CH2]C1CC1	316.0